## Computed isomers of C12H14O3 (gas phase, 298.15 K, machine-learned potential, ±1 kJ/mol)

isomer: relative enthalpy (kJ/mol)
COC(=O)/C=C/c1cccc(CCO)c1: 0
COC(=O)/C=C\c1cccc(CCO)c1: 8